One bond to hydrogen stretched or pressed: calculated positions (Å) and forces (eV/Å, ±0.009); atoms in the order of the SMILES, hydrogens last

molecule	bond	relaxed length (Å)	length (Å)	force on H, away from its neighbour (eV/Å)	energy above the relaxed shape (eV)
C=C[C@@H](SC)S/C=C/C1CCC1	C10–H24	1.088	1.414	-4.438	0.985
C#CC/C=C\S[C@@H](C=C)C(C)=O	C9–H20	1.081	0.950	6.762	0.391

C=C[C@@H](SC)S/C=C/C1CCC1

atom	x (Å)	y (Å)	z (Å)	Fx (eV/Å)	Fy (eV/Å)	Fz (eV/Å)
C1	1.355	-4.393	-0.347	0.013	-0.013	0.011
C2	1.460	-3.669	0.766	0.011	-0.025	0.018
C3	1.164	-2.209	0.904	-0.008	0.019	0.021
S4	2.691	-1.299	1.304	-0.004	0.006	0.005
C5	3.657	-1.632	-0.175	0.013	0.031	-0.023
S6	0.267	-1.573	-0.542	-0.003	-0.002	-0.006
C7	-0.059	0.057	0.009	-0.010	0.004	-0.002
C8	-1.171	0.720	-0.322	-0.036	-0.008	0.009
C9	-1.417	2.143	0.022	0.134	-0.036	0.265
C10	-2.784	2.538	0.638	-0.010	0.401	3.610
C11	-2.734	3.840	-0.189	-0.040	0.110	0.212
C12	-1.722	3.145	-1.123	-0.139	-0.080	0.057
H13	1.618	-5.441	-0.344	-0.007	0.005	-0.001
H14	1.004	-3.972	-1.278	-0.003	0.007	-0.015
H15	1.829	-4.128	1.676	-0.010	0.008	-0.018
H16	0.539	-2.047	1.784	0.005	0.002	-0.013
H17	3.911	-2.686	-0.249	0.001	-0.012	-0.003
H18	4.567	-1.041	-0.086	-0.020	-0.018	0.006
H19	3.105	-1.317	-1.058	0.012	-0.007	0.014
H20	0.736	0.526	0.578	0.008	0.009	0.004
H21	-1.946	0.216	-0.894	0.003	-0.015	-0.003
H22	-0.603	2.527	0.641	-0.025	-0.002	-0.045
H23	-3.568	1.873	0.278	-0.065	-0.017	0.293
H24	-2.865	2.631	2.047	0.181	-0.352	-4.421
H25	-2.265	4.646	0.373	0.007	-0.006	-0.030
H26	-3.662	4.204	-0.623	-0.014	-0.018	0.028
H27	-2.228	2.638	-1.945	0.005	0.006	-0.002
H28	-0.892	3.725	-1.518	0.003	0.003	0.029

C#CC/C=C\S[C@@H](C=C)C(C)=O

atom	x (Å)	y (Å)	z (Å)	Fx (eV/Å)	Fy (eV/Å)	Fz (eV/Å)
C1	3.887	-1.628	2.810	0.033	0.013	0.033
C2	2.974	-1.910	2.076	-0.004	-0.010	-0.005
C3	1.847	-2.241	1.202	0.003	0.006	-0.026
C4	0.578	-1.569	1.644	0.006	0.016	-0.020
C5	0.014	-0.516	1.045	0.002	-0.004	-0.011
S6	0.739	0.315	-0.321	0.019	-0.012	0.014
C7	-0.765	0.846	-1.228	-0.004	-0.003	-0.025
C8	-1.635	-0.297	-1.623	-0.111	-0.121	0.084
C9	-1.787	-0.691	-2.886	-3.086	-3.015	4.904
C10	-1.462	1.865	-0.338	0.000	0.025	-0.012
C11	-0.966	3.282	-0.429	0.016	-0.009	-0.017
O12	-2.353	1.530	0.411	-0.009	-0.014	0.013
H13	4.692	-1.378	3.456	-0.019	-0.007	-0.021
H14	2.085	-1.948	0.178	-0.006	-0.007	0.021
H15	1.706	-3.323	1.208	-0.002	0.000	-0.002
H16	0.102	-1.959	2.534	-0.011	-0.004	0.021
H17	-0.903	-0.086	1.427	-0.001	0.002	0.001
H18	-0.353	1.343	-2.108	0.006	0.017	-0.002
H19	-2.156	-0.798	-0.818	0.016	0.021	0.010
H20	-1.338	-0.254	-3.600	3.197	3.115	-5.080
H21	-2.424	-1.527	-3.137	-0.031	-0.015	0.102
H22	-1.302	3.709	-1.376	0.002	-0.005	0.006
H23	-1.367	3.868	0.391	-0.006	0.007	0.009
H24	0.122	3.307	-0.420	-0.008	0.001	0.002